Calculated bond lengths and angles (isolated molecules, atoms numbered as in the SMILES, hydrogens last):

**[N-]=[N+]=Cc1ccc(F)o1**

bond	length (Å)
N1=N2	1.138
N2=C3	1.301
C3-C4	1.438
C4:C5	1.359
C5:C6	1.441
C6:C7	1.345
C7-F8	1.311
C7:O9	1.346
O9:C4	1.373

angle	value (degrees)
N1-N2-C3	179.1
N2-C3-C4	120.1
C3-C4-C5	133.1
C3-C4-O9	116.7
C5-C4-O9	110.2
C4-C5-C6	106.6
C5-C6-C7	104.5
C6-C7-F8	132.5
C6-C7-O9	113.2
F8-C7-O9	114.3
C7-O9-C4	105.5

**[SiH3]c1ccc(C2CCC2)o1**

bond	length (Å)
Si1-C2	1.849
C2:C3	1.364
C3:C4	1.428
C4:C5	1.360
C5-C6	1.475
C6-C7	1.551
C7-C8	1.543
C8-C9	1.543
C5:O10	1.361
O10:C2	1.377
C9-C6	1.551

angle	value (degrees)
Si1-C2-C3	132.1
Si1-C2-O10	119.1
C3-C2-O10	108.8
C2-C3-C4	107.1
C3-C4-C5	106.4
C4-C5-C6	133.3
C4-C5-O10	109.9
C6-C5-O10	116.8
C5-C6-C7	119.3
C5-C6-C9	119.4
C7-C6-C9	87.6
C6-C7-C8	88.3
C7-C8-C9	88.2
C8-C9-C6	88.3

**[SiH3]c1ccco1 (2-silylfuran)**

bond	length (Å)
Si1-C2	1.852
C2:C3	1.364
C3:C4	1.429
C4:C5	1.355
C5:O6	1.355
O6:C2	1.376

angle	value (degrees)
Si1-C2-C3	132.3
Si1-C2-O6	118.8
C3-C2-O6	108.9
C2-C3-C4	107.2
C3-C4-C5	105.7
C4-C5-O6	110.9
C5-O6-C2	107.3